Calculated bond dissociation enthalpies (isolated molecules, 298.15 K, some bonds left out, machine-learned potential, ±0.5 kcal/mol)

COCN1C=CCC1

| bond | radicals formed | bond dissociation enthalpy (kcal/mol) |
| --- | --- | --- |
| C-O | methyl radical ([CH3]) + [O]CN1C=CCC1 | 83.5 |
| C-O | methoxy radical (C[O]) + [CH2]N1C=CCC1 | 80.0 |
| C-N | [CH2]OC + C1=C[N]CC1 | 65.9 |
| C-H | [CH2]OCN1C=CCC1 + hydrogen atom ([H]) | 96.3 |
| C-H | CO[CH]N1C=CCC1 + hydrogen atom ([H]) | 93.0 |
| C-H | COCN1[C]=CCC1 + hydrogen atom ([H]) | 115.8 |
| C-H | COCN1C=[C]CC1 + hydrogen atom ([H]) | 117.1 |
| C-H | COCN1C=C[CH]C1 + hydrogen atom ([H]) | 81.1 |
| C-H | COCN1[CH]CC=C1 + hydrogen atom ([H]) | 89.7 |

Cc1ccc(N2C=CCC2)cc1

| bond | radicals formed | bond dissociation enthalpy (kcal/mol) |
| --- | --- | --- |
| C-C | methyl radical ([CH3]) + [c]1ccc(N2C=CCC2)cc1 | 103.7 |
| C-N | Cc1cc[c]cc1 + C1=C[N]CC1 | 82.0 |
| C-H | [CH2]c1ccc(N2C=CCC2)cc1 + hydrogen atom ([H]) | 87.9 |
| C-H | Cc1[c]cc(N2C=CCC2)cc1 + hydrogen atom ([H]) | 112.1 |
| C-H | Cc1c[c]c(N2C=CCC2)cc1 + hydrogen atom ([H]) | 111.9 |
| C-H | Cc1ccc(N2[C]=CCC2)cc1 + hydrogen atom ([H]) | 115.4 |
| C-H | Cc1ccc(N2C=[C]CC2)cc1 + hydrogen atom ([H]) | 117.6 |
| C-H | Cc1ccc(N2C=C[CH]C2)cc1 + hydrogen atom ([H]) | 79.2 |
| C-H | Cc1ccc(N2[CH]CC=C2)cc1 + hydrogen atom ([H]) | 88.6 |

FC(F)(F)N1C=CCC1

| bond | radicals formed | bond dissociation enthalpy (kcal/mol) |
| --- | --- | --- |
| C-F | fluorine atom ([F]) + F[C](F)N1C=CCC1 | 124.3 |
| C-N | F[C](F)F + C1=C[N]CC1 | 80.7 |
| C-H | FC(F)(F)N1[C]=CCC1 + hydrogen atom ([H]) | 117.7 |
| C-H | FC(F)(F)N1C=[C]CC1 + hydrogen atom ([H]) | 117.8 |
| C-H | FC(F)(F)N1C=C[CH]C1 + hydrogen atom ([H]) | 82.6 |
| C-H | FC(F)(F)N1[CH]CC=C1 + hydrogen atom ([H]) | 93.3 |

FC(F)(F)ON1C=CCC1

| bond | radicals formed | bond dissociation enthalpy (kcal/mol) |
| --- | --- | --- |
| C-F | fluorine atom ([F]) + F[C](F)ON1C=CCC1 | 128.2 |
| C-O | F[C](F)F + [O]N1C=CCC1 | 68.6 |
| N-O | [O]C(F)(F)F + C1=C[N]CC1 | 49.1 |
| C-H | FC(F)(F)ON1[C]=CCC1 + hydrogen atom ([H]) | 117.5 |
| C-H | FC(F)(F)ON1C=[C]CC1 + hydrogen atom ([H]) | 116.7 |
| C-H | FC(F)(F)ON1C=C[CH]C1 + hydrogen atom ([H]) | 84.1 |

FC(F)(F)c1ccc(N2C=CCC2)cc1

| bond | radicals formed | bond dissociation enthalpy (kcal/mol) |
| --- | --- | --- |
| C-F | fluorine atom ([F]) + F[C](F)c1ccc(N2C=CCC2)cc1 | 119.7 |
| C-C | F[C](F)F + [c]1ccc(N2C=CCC2)cc1 | 112.9 |
| C-N | FC(F)(F)c1cc[c]cc1 + C1=C[N]CC1 | 83.9 |
| C-H | FC(F)(F)c1c[c]c(N2C=CCC2)cc1 + hydrogen atom ([H]) | 112.6 |
| C-H | FC(F)(F)c1ccc(N2[C]=CCC2)cc1 + hydrogen atom ([H]) | 115.8 |
| C-H | FC(F)(F)c1ccc(N2C=[C]CC2)cc1 + hydrogen atom ([H]) | 118.1 |
| C-H | FC(F)(F)c1ccc(N2C=C[CH]C2)cc1 + hydrogen atom ([H]) | 79.5 |
| C-H | FC(F)(F)c1ccc(N2[CH]CC=C2)cc1 + hydrogen atom ([H]) | 89.3 |

FC(F)N1C=CCC1

| bond | radicals formed | bond dissociation enthalpy (kcal/mol) |
| --- | --- | --- |
| C-F | fluorine atom ([F]) + F[CH]N1C=CCC1 | 119.1 |
| C-N | F[CH]F + C1=C[N]CC1 | 76.7 |
| C-H | F[C](F)N1C=CCC1 + hydrogen atom ([H]) | 99.4 |
| C-H | FC(F)N1[C]=CCC1 + hydrogen atom ([H]) | 116.7 |
| C-H | FC(F)N1C=[C]CC1 + hydrogen atom ([H]) | 117.7 |
| C-H | FC(F)N1C=C[CH]C1 + hydrogen atom ([H]) | 82.0 |
| C-H | FC(F)N1[CH]CC=C1 + hydrogen atom ([H]) | 92.7 |